Conformers of C1CCC(CN2CCCNCC2)CC1 (calculated, isolated molecules, atoms numbered as in the SMILES, hydrogens last, ±0.4 kJ/mol)

conformer: shape | relative energy (kJ/mol)
1: C3-C4-C5-N6 60°; C4-C5-N6-C7 -95°; C5 on C4 equatorial | 0.0
2: C3-C4-C5-N6 179°; C4-C5-N6-C7 63°; C5 on C4 equatorial | 3.1
3: C3-C4-C5-N6 176°; C4-C5-N6-C7 82°; C5 on C4 equatorial | 6.4
4: C3-C4-C5-N6 -178°; C4-C5-N6-C7 65°; C5 on C4 equatorial | 9.4
5: C3-C4-C5-N6 -175°; C4-C5-N6-C7 126°; C5 on C4 equatorial | 12.0